Conformers of C=C[C@@H]1CN[C@@H](OP(C)C)SC[C@]1(Cl)CC(=O)[C@@H]1CC[C@@H](N)N1, calculated (isolated molecules, atoms numbered as in the SMILES, hydrogens last, ±0.4 kJ/mol):

conformer: shape | relative energy (kJ/mol)
1: C1-C2-C3-C4 14°; N5-C6-O7-P8 -169°; C6-O7-P8-C9 -115°; C12-C13-C15-C16 49°; C13-C15-C16-O17 0° | 0.00
2: C1-C2-C3-C4 50°; N5-C6-O7-P8 -70°; C6-O7-P8-C9 122°; C12-C13-C15-C16 172°; C13-C15-C16-O17 62° | 2.97
3: C1-C2-C3-C4 -129°; N5-C6-O7-P8 -72°; C6-O7-P8-C9 105°; C12-C13-C15-C16 -68°; C13-C15-C16-O17 13° | 4.80
4: C1-C2-C3-C4 52°; N5-C6-O7-P8 -69°; C6-O7-P8-C9 -136°; C12-C13-C15-C16 67°; C13-C15-C16-O17 -41° | 8.61
5: C1-C2-C3-C4 14°; N5-C6-O7-P8 -153°; C6-O7-P8-C9 -113°; C12-C13-C15-C16 50°; C13-C15-C16-O17 9° | 11.20